## Computed reaction enthalpies from bond strengths (isolated molecules, 298.15 K, bond dissociation enthalpies in kcal/mol, ±0.6 kcal/mol)

O=C(CCCl)N=Cc1ccc(Cl)cc1 + hydrogen ([H][H]) -> chloromethane (CCl) + CC(=O)N=Cc1ccc(Cl)cc1: ΔH -8.4 kcal/mol
  broken: C-C in O=C(CCCl)N=Cc1ccc(Cl)cc1 83.3, H-H in hydrogen ([H][H]) 104.1
  formed: C-H in chloromethane (CCl) 99.1, C-H in CC(=O)N=Cc1ccc(Cl)cc1 96.7